# Calculated geometry and vibrations of C#C[C@@]1(O[C@@H]2CC[C@]3(C(C)=O)OC[C@H]23)CCN[C@@H](B(O)O)C1, C15H22BNO5 (gas phase, Å, at the energy minimum)

Frequencies (harmonic, cm-1): 8, 30, 40, 52, 63, 74, 101, 106, 123, 142, 152, 158, 183, 200, 231, 246, 274, 288, 317, 352, 364, 387, 392, 401, 420, 430, 446, 502, 523, 550, 561, 566, 589, 596, 620, 626, 642, 644, 659, 674, 726, 770, 796, 826, 846, 862, 887, 895, 916, 945, 960, 968, 973, 989, 995, 1000, 1006, 1017, 1028, 1031, 1049, 1066, 1079, 1110, 1114, 1126, 1134, 1148, 1161, 1164, 1171, 1174, 1193, 1217, 1234, 1237, 1248, 1281, 1290, 1304, 1317, 1324, 1334, 1341, 1356, 1358, 1375, 1388, 1391, 1392, 1410, 1423, 1448, 1467, 1475, 1479, 1483, 1490, 1495, 1499, 1502, 1530, 1779, 2162, 2998, 3033, 3037, 3043, 3043, 3054, 3055, 3057, 3062, 3091, 3097, 3109, 3109, 3112, 3116, 3120, 3122, 3157, 3457, 3463, 3752, 3852
Zero-point energy: 961.9 kJ/mol
Entropy at 298.15 K (vibrations below 60 cm^-1 counted as 60): 636.5 J/(mol K)
Rotational constants (GHz): 0.511, 0.154, 0.143

44
C#C[C@@]1(O[C@@H]2CC[C@]3(C(C)=O)OC[C@H]23)CCN[C@@H](B(O)O)C1 C15H22BNO5
B -3.8641 -0.4829 -1.5441
H 1.4302 2.5479 2.8359
H -2.0375 -0.0851 0.6062
H 2.8512 3.3190 3.5931
H -0.9248 -3.9121 -2.2794
H -0.3117 -2.2689 -2.4211
H 1.6018 3.5147 -0.9317
H 0.9777 1.2905 -1.7741
O -4.6145 -0.9690 -2.5675
H -4.1108 -1.6633 -3.0103
H -5.2010 0.8267 -1.0538
O 0.3723 -0.7818 -0.3979
O 3.3996 1.6234 -0.5982
C -0.9544 -2.9204 -1.8290
C -0.1605 -1.7604 1.7163
H 0.3968 -1.9991 3.9021
C 1.2767 2.7614 -0.2161
H -1.0284 -3.7068 0.1782
C 2.0519 0.6047 0.7160
H -0.0697 0.6698 1.0065
C -0.5416 -1.6269 0.3008
C 2.2605 3.2372 2.6856
H 2.8183 -0.3283 -1.1581
H 4.0264 -0.2332 0.1570
H 0.6759 3.2507 0.5529
C 3.1472 0.2341 -0.2853
H -2.9358 -3.0422 -1.4331
H 2.1684 0.2210 1.7259
C -0.4388 -2.9870 -0.3944
O 4.3490 3.0100 1.5630
H -0.5411 1.8543 -1.0666
C -1.9755 -1.0874 0.1796
C 0.1343 -1.8823 2.8796
C 3.1591 2.8022 1.5498
H 0.6022 -3.3106 -0.3685
H -2.6348 -1.7235 0.7764
O -4.3354 0.5288 -0.7652
H -1.7273 -0.4287 -1.8281
C 0.6245 0.4890 0.1812
C 2.4848 2.0657 0.4117
C 0.4972 1.6093 -0.8484
N -2.3177 -2.3997 -1.9207
H 1.8424 4.2173 2.4536
C -2.4230 -1.0779 -1.2800